# Effects of one substituent (computed, isolated molecules, 298.15 K, from a machine-learned potential, ±0.6 kcal/mol)

## Deprotonation enthalpy

substituent: molecule; product; deprotonation enthalpy (kcal/mol)
hydroxy: O=C(CO)C(O)Oc1ccccc1; O=C(CO)[C-](O)Oc1ccccc1; 351.0
fluoro: O=C(CF)C(O)Oc1ccccc1; O=C(CF)[C-](O)Oc1ccccc1; 352.0
2-furyl: O=C(Cc1ccco1)C(O)Oc1ccccc1; O=C(Cc1ccco1)[C-](O)Oc1ccccc1; 355.6
vinyl: C=CCC(=O)C(O)Oc1ccccc1; C=CCC(=O)[C-](O)Oc1ccccc1; 357.9
H: CC(=O)C(O)Oc1ccccc1; CC(=O)[C-](O)Oc1ccccc1; 360.4

## Imine formation with methylamine with CN

substituent: molecule; product; reaction enthalpy (kcal/mol)
4-chlorophenyl: CP(C)CC(=O)Cc1ccc(Cl)cc1; CN=C(Cc1ccc(Cl)cc1)CP(C)C + O; -0.6
cyanomethyl: CP(C)CC(=O)CCC#N; CN=C(CCC#N)CP(C)C + O; -0.6
2-furyl: CP(C)CC(=O)Cc1ccco1; CN=C(Cc1ccco1)CP(C)C + O; 0.0
H: CC(=O)CP(C)C; CN=C(C)CP(C)C + O; 0.0
vinyl: C=CCC(=O)CP(C)C; C=CCC(CP(C)C)=NC + O; 0.2

## Proton affinity

substituent: molecule; product; proton affinity (kcal/mol)
tert-butyl: CC(C)(C)COC(=O)c1cccc(F)c1; CC(C)(C)C[OH+]C(=O)c1cccc(F)c1; 183.1
carboxy: O=C(O)COC(=O)c1cccc(F)c1; O=C(O)C[OH+]C(=O)c1cccc(F)c1; 183.3
cyclopropyl: O=C(OCC1CC1)c1cccc(F)c1; O=C([OH+]CC1CC1)c1cccc(F)c1; 183.9
benzyl: O=C(OCCc1ccccc1)c1cccc(F)c1; O=C([OH+]CCc1ccccc1)c1cccc(F)c1; 186.8
methoxycarbonyl: COC(=O)COC(=O)c1cccc(F)c1; COC(=O)C[OH+]C(=O)c1cccc(F)c1; 187.2